# Computed reaction energies (gas phase, 298.15 K, machine-learned potential, ±0.03 eV)

| reaction | type | reaction enthalpy (eV) |
| --- | --- | --- |
| O=C1CCCCC1F + C#N = N#CC1(O)CCCCC1F | addition of hydrogen cyanide to the carbonyl group | -0.687 |
| O=C1CCCCC1F + ClCl = O=C1CCCC(Cl)C1F + Cl | chlorination of a saturated carbon | -1.253 |
| O=CC1CC(C(=O)O)CCC1=O + CO = COC(O)C1CC(C(=O)O)CCC1=O | addition of methanol to the carbonyl group | -0.600 |
| O=CC1CC(C(=O)O)CCC1=O + ClCl = O=CC1C(=O)CCC(C(=O)O)C1Cl + Cl | chlorination of a saturated carbon | -1.242 |
| O=CC1CC(C2CC2)CCC1=O + NO = O=C1CCC(C2CC2)CC1C=NO + O | oxime formation | -0.601 |
| O=CC1CC(C2CC2)CCC1=O + OO = O=C(O)C1CC(C2CC2)CCC1=O + O | oxidation of the C(=O)-H group with hydrogen peroxide | -3.836 |
| O=CC1CC(CO)CCC1=O + C#N = N#CC1(O)CCC(CO)CC1C=O | addition of hydrogen cyanide to the carbonyl group | -0.658 |
| O=CC1CC(CO)CCC1=O + C = C=O + CC1CC(CO)CCC1=O | exchange of groups with methane | 0.375 |